Computed bonds broken and formed (isolated molecules, 298.15 K, bond dissociation enthalpies in kJ/mol, from a machine-learned potential, ±2 kJ/mol):

CCC(C)CC[N+](=O)[O-] + hydrogen chloride, Cl -> CC(Cl)C(C)CC[N+](=O)[O-] + hydrogen, [H][H]
Broken: C-H in CCC(C)CC[N+](=O)[O-] 410, Cl-H in hydrogen chloride, Cl 431
Formed: C-Cl in CC(Cl)C(C)CC[N+](=O)[O-] 354, H-H in hydrogen, [H][H] 435
ΔH = 841 - 789 = 52 kJ/mol